Relaxed molecules: calculated positions (bohr); atoms in the order of the SMILES, hydrogens last

S/N=C/C=C/C1CC1

17
S/N=C/C=C/C1CC1
S -6.059 -6.444 -1.942
N -4.078 -4.058 -2.777
C -2.845 -3.028 -0.958
C -1.111 -0.973 -1.456
C 0.205 0.150 0.397
C 1.990 2.235 0.038
C 4.297 2.372 1.717
C 2.200 4.228 2.075
H -6.854 -6.907 -4.290
H -3.045 -3.638 1.007
H -0.921 -0.378 -3.405
H -0.045 -0.511 2.328
H 2.224 2.872 -1.888
H 6.033 3.026 0.869
H 4.517 0.895 3.106
H 2.496 6.153 1.473
H 0.995 4.009 3.706

Double bonds: N2=C3, C4=C5

N2=C3 E: S1 and C4 on opposite sides
C4=C5 E: C3 and C6 on opposite sides

N[C@H]1CCC[C@@H](O[N+](=O)[O-])C1

23
N[C@H]1CCC[C@@H](O[N+](=O)[O-])C1
N 1.960 -4.531 1.561
C 0.798 -2.031 1.584
C 2.776 -0.048 2.233
C 1.671 2.610 2.090
C 0.532 3.130 -0.508
C -1.432 1.133 -1.110
O -2.302 1.749 -3.634
N -4.618 0.658 -4.297
O -5.738 -0.536 -2.704
O -5.211 1.088 -6.439
C -0.315 -1.504 -1.022
H 2.680 -4.945 3.284
H 0.654 -5.873 1.173
H -0.738 -1.882 2.976
H 3.532 -0.408 4.119
H 4.342 -0.245 0.901
H 3.125 4.009 2.502
H 0.209 2.826 3.535
H 2.007 3.066 -1.950
H -0.334 4.996 -0.576
H -3.032 1.297 0.177
H 1.190 -1.653 -2.427
H -1.757 -2.906 -1.471

Double bond: N8=O9

C6 [C@@H]: H21, O7, C11 clockwise seen from C5

C[S@](=O)[C@@H]1COC(=O)[C@@H]1N

19
C[S@](=O)[C@@H]1COC(=O)[C@@H]1N
C -0.111 3.401 1.778
S -0.407 0.471 3.464
O 1.807 0.346 5.187
C 0.405 -1.769 0.952
C 3.047 -1.302 -0.092
O 2.707 0.162 -2.367
C 0.280 0.090 -3.123
O -0.520 1.247 -4.892
C -1.238 -1.643 -1.402
N -3.756 -0.632 -1.059
H -1.570 3.524 0.340
H 1.777 3.569 0.982
H -0.393 4.855 3.204
H 0.301 -3.573 1.938
H 3.997 -3.058 -0.589
H 4.221 -0.230 1.211
H -1.196 -3.505 -2.322
H -4.972 -1.977 -0.464
H -4.381 0.029 -2.746

Double bonds: S2=O3, C7=O8

CC(=O)CC/N=C\CCl

19
CC(=O)CC/N=C\CCl
C 5.380 1.184 -0.364
C 2.542 1.205 -0.478
O 1.281 2.513 0.919
C 1.334 -0.476 -2.455
C -1.446 -0.966 -1.941
N -1.657 -2.647 0.226
C -2.922 -1.964 2.143
C -4.315 0.503 2.475
Cl -5.978 0.522 5.399
H 6.010 -0.659 0.310
H 6.181 1.448 -2.242
H 6.049 2.648 0.908
H 1.578 0.465 -4.278
H 2.364 -2.260 -2.558
H -2.425 0.835 -1.716
H -2.260 -1.953 -3.555
H -3.015 -3.263 3.730
H -5.709 0.792 0.993
H -2.993 2.074 2.486

Double bonds: C2=O3, N6=C7

N6=C7 Z: C5 and C8 on the same side

CO/C=C\C(=O)OCC(N)=O

20
CO/C=C\C(=O)OCC(N)=O
C 3.282 -4.415 1.319
O 1.285 -2.724 0.679
C -0.969 -3.863 0.405
C -3.146 -2.718 -0.206
C -3.576 -0.028 -0.713
O -5.598 0.864 -1.270
O -1.456 1.358 -0.490
C -1.704 3.999 -0.958
C 0.860 5.228 -0.634
N 2.762 3.655 0.018
O 1.099 7.490 -0.960
H 4.971 -3.274 1.523
H 2.879 -5.373 3.095
H 3.564 -5.801 -0.179
H -0.964 -5.890 0.720
H -4.804 -3.891 -0.356
H -2.384 4.339 -2.868
H -3.033 4.847 0.362
H 2.441 1.800 0.256
H 4.490 4.395 0.251

Double bonds: C3=C4, C5=O6, C9=O11

C3=C4 Z: O2 and C5 on the same side

C=CO[C@H](/C=C/S(C)(=O)=O)CCO

27
C=CO[C@H](/C=C/S(C)(=O)=O)CCO
C -1.560 1.970 4.904
C -1.552 -0.548 4.869
O -0.213 -2.112 3.338
C 1.570 -0.975 1.680
C 0.344 0.176 -0.598
C -2.013 -0.302 -1.320
S -3.166 0.978 -4.145
C -5.544 3.083 -3.118
O -1.200 2.439 -5.302
O -4.371 -1.020 -5.523
C 3.396 -3.079 0.938
C 5.327 -2.256 -1.001
O 6.556 -0.063 -0.046
H -0.474 3.124 3.622
H -2.724 2.909 6.289
H -2.696 -1.646 6.156
H 2.609 0.492 2.693
H 1.496 1.424 -1.744
H -3.292 -1.527 -0.302
H -6.942 2.037 -2.039
H -4.683 4.567 -1.992
H -6.388 3.855 -4.824
H 2.297 -4.650 0.180
H 4.344 -3.726 2.647
H 4.409 -1.845 -2.805
H 6.681 -3.783 -1.307
H 7.793 0.479 -1.251

Double bonds: C1=C2, C5=C6, S7=O9, S7=O10

C4 [C@H]: H17, C5, C11 anticlockwise seen from O3
C5=C6 E: C4 and S7 on opposite sides

OCc1cc(CCl)on1

15
OCc1cc(CCl)on1
O -2.912 3.700 3.171
C -0.268 3.548 2.780
C 0.449 1.245 1.314
C -0.474 0.425 -1.072
C 0.793 -1.757 -1.489
C 0.760 -3.615 -3.575
Cl -1.228 -6.251 -2.841
O 2.361 -2.249 0.452
N 2.118 -0.333 2.234
H -3.407 2.301 4.213
H 0.237 5.235 1.717
H 0.783 3.560 4.552
H -1.869 1.314 -2.252
H 0.021 -2.757 -5.281
H 2.638 -4.363 -3.917

Aromatic bonds: C3:C4, C3:N9, C4:C5, C5:O8, O8:N9

C=C(C)C(=C=O)CCC(C)=O

23
C=C(C)C(=C=O)CCC(C)=O
C 0.921 -2.546 -3.856
C 1.909 -0.367 -3.013
C 2.721 1.671 -4.815
C 2.251 0.141 -0.317
C 3.216 2.343 0.386
O 4.086 4.264 0.984
C 1.459 -1.699 1.719
C -1.378 -1.645 2.191
C -2.220 0.745 3.523
C -5.025 1.201 3.651
O -0.712 2.203 4.441
H 0.708 -2.867 -5.860
H 0.330 -4.040 -2.598
H 2.372 1.106 -6.760
H 4.733 2.074 -4.605
H 1.701 3.425 -4.453
H 2.435 -1.264 3.476
H 2.044 -3.589 1.145
H -2.433 -1.829 0.427
H -1.960 -3.235 3.381
H -5.724 1.608 1.755
H -5.427 2.787 4.887
H -6.004 -0.488 4.309

Double bonds: C1=C2, C4=C5, C5=O6, C9=O11